Distorted molecules: computed forces (eV/Å, ±0.009) and positions (Å); atoms in the order of the SMILES, hydrogens last

CC#C/N=C/C=C\CC(=O)O

Energy above the relaxed shape: 2.032 eV

atom	Fx (eV/Å)	Fy (eV/Å)	Fz (eV/Å)	x (Å)	y (Å)	z (Å)
C1	-6.806	6.591	-2.918	2.213	-2.165	-3.178
C2	5.427	-4.084	-4.905	1.240	-1.385	-2.217
C3	-3.538	3.090	3.785	0.627	-0.871	-1.383
N4	6.774	0.514	-0.286	-0.121	-0.136	-0.509
C5	-10.123	-1.117	1.251	-1.304	-0.274	-0.437
C6	2.377	-0.867	-2.863	-2.230	0.419	0.636
C7	-1.346	1.190	2.557	-1.775	0.872	1.778
C8	2.952	-1.358	-4.523	-0.473	0.746	2.435
C9	-0.463	2.198	3.983	0.449	1.944	2.119
O10	-0.140	-1.706	-2.440	0.659	2.752	3.049
O11	-0.339	-1.436	-0.808	0.911	2.117	0.906
H12	-0.313	-1.381	1.084	2.587	-1.365	-3.915
H13	4.932	-3.197	3.313	2.922	-2.624	-2.743
H14	0.136	-0.715	-0.501	1.526	-2.791	-3.710
H15	1.565	0.876	0.718	-1.976	-0.960	-1.100
H16	-0.520	-0.134	-0.337	-3.232	0.640	0.352
H17	0.307	-0.392	-0.456	-2.501	1.430	2.404
H18	-0.676	0.988	0.278	0.073	-0.168	2.017
H19	-0.602	0.051	3.137	-0.432	0.593	3.433
H20	0.395	0.887	-0.069	0.626	1.289	0.411

CC(C)C[C@@H](O)[C@@H](O)c1ccc(Cl)cc1

Energy above the relaxed shape: 0.469 eV

atom	Fx (eV/Å)	Fy (eV/Å)	Fz (eV/Å)	x (Å)	y (Å)	z (Å)
C1	1.962	-0.688	1.596	2.039	1.025	-2.559
C2	-0.022	1.859	-0.779	1.830	1.342	-1.067
C3	1.411	0.607	0.546	2.902	0.729	-0.223
C4	0.743	-1.744	0.504	0.438	0.915	-0.643
C5	-0.713	-0.730	1.615	0.114	1.213	0.784
O6	1.071	0.452	-0.657	0.144	2.600	1.109
C7	-0.030	0.787	0.072	-1.337	0.785	1.183
O8	0.198	-0.813	0.381	-2.264	1.571	0.409
C9	-0.355	2.958	-1.116	-1.605	-0.699	0.964
C10	0.746	-2.390	1.286	-1.014	-1.578	1.800
C11	-0.261	0.434	-0.084	-1.173	-2.961	1.604
C12	0.828	-1.791	1.138	-1.966	-3.371	0.526
Cl13	0.124	1.007	0.127	-2.205	-5.124	0.273
C14	-0.551	1.999	-0.981	-2.551	-2.491	-0.317
C15	-0.380	-1.570	-0.150	-2.366	-1.093	-0.122
H16	0.018	-0.044	-0.085	2.001	-0.055	-2.701
H17	-0.499	-0.193	-0.003	3.038	1.382	-2.868
H18	-1.421	0.904	-1.207	1.308	1.470	-3.140
H19	-0.344	-1.411	-0.073	1.942	2.488	-0.980
H20	-0.015	-0.796	-0.034	2.842	-0.338	-0.252
H21	-0.715	-0.215	0.069	3.920	1.022	-0.570
H22	-0.168	-0.047	-0.303	2.868	1.030	0.834
H23	-0.960	0.837	-0.994	-0.315	1.321	-1.251
H24	0.301	0.929	0.145	0.333	-0.202	-0.779
H25	-0.300	0.239	-0.468	0.797	0.668	1.477
H26	-0.953	-0.316	0.458	0.969	2.969	0.721
H27	0.120	-0.239	-0.860	-1.462	1.035	2.273
H28	0.181	0.101	0.102	-1.994	2.486	0.502
H29	-0.125	0.099	-0.229	-0.427	-1.256	2.658
H30	-0.031	0.085	-0.195	-0.743	-3.681	2.291
H31	-0.100	-0.092	-0.098	-3.146	-2.839	-1.143
H32	0.239	-0.216	0.281	-2.842	-0.371	-0.784

CO/C(CC(=O)O)=N/Cc1ccc(N)cc1

Energy above the relaxed shape: 0.687 eV

atom	Fx (eV/Å)	Fy (eV/Å)	Fz (eV/Å)	x (Å)	y (Å)	z (Å)
C1	0.024	-0.007	0.001	-1.310	0.097	-3.986
O2	-0.018	0.001	-0.009	-1.741	0.766	-2.803
C3	0.059	0.006	-0.003	-0.785	0.996	-1.888
C4	-0.006	-0.022	-0.013	-1.386	1.598	-0.650
C5	-0.014	-0.033	0.006	-1.918	0.528	0.275
O6	0.000	0.031	0.006	-2.184	-0.601	-0.032
O7	0.006	0.018	-0.017	-2.094	1.016	1.519
N8	-0.057	-0.006	0.003	0.428	0.707	-2.115
C9	0.078	0.246	0.078	1.421	0.994	-1.084
C10	-0.502	-1.867	-1.400	1.286	0.152	0.162
C11	1.702	4.592	10.183	0.958	-1.260	-0.031
C12	-0.089	0.168	-2.523	0.853	-1.978	1.230
C13	0.043	0.217	-0.429	1.039	-1.412	2.494
N14	-0.055	-0.053	-0.025	0.839	-2.172	3.651
C15	-0.004	-0.035	0.041	1.353	-0.056	2.578
C16	-0.100	-0.426	-0.160	1.470	0.710	1.424
H17	-0.003	0.003	0.000	-2.200	-0.017	-4.594
H18	-0.005	0.014	-0.006	-0.886	-0.873	-3.736
H19	-0.016	-0.010	0.012	-0.556	0.686	-4.506
H20	0.006	0.009	-0.001	-0.668	2.205	-0.106
H21	0.001	0.007	0.002	-2.229	2.230	-0.930
H22	-0.007	-0.015	0.008	-2.421	0.281	2.053
H23	0.009	0.047	-0.039	1.397	2.052	-0.802
H24	-0.004	0.010	0.001	2.397	0.820	-1.538
H25	-1.056	-2.756	-5.868	0.807	-1.657	-0.882
H26	-0.013	-0.118	0.223	0.591	-3.025	1.148
H27	0.005	-0.005	-0.009	0.969	-3.161	3.518
H28	0.026	0.015	0.004	1.357	-1.845	4.450
H29	-0.002	0.007	0.003	1.487	0.404	3.549
H30	-0.011	-0.036	-0.072	1.701	1.765	1.514

CC/C=C\[C@@H](O)C(=O)O

Energy above the relaxed shape: 0.239 eV

atom	Fx (eV/Å)	Fy (eV/Å)	Fz (eV/Å)	x (Å)	y (Å)	z (Å)
C1	0.118	0.985	0.284	2.262	0.995	0.606
C2	-0.665	0.056	-2.233	1.557	-0.320	0.828
C3	-1.577	-0.011	0.624	0.217	-0.121	1.413
C4	2.192	0.296	-0.912	-0.997	-0.401	0.882
C5	0.393	-0.659	0.862	-1.222	-0.946	-0.521
O6	-0.096	0.290	-0.422	-2.289	-1.864	-0.477
C7	-1.171	-0.013	-0.164	-1.535	0.157	-1.489
O8	0.845	-0.006	0.198	-2.650	0.332	-1.946
O9	-0.396	1.952	-1.591	-0.472	0.895	-1.770
H10	0.009	-0.031	-0.168	3.273	0.857	0.235
H11	-0.032	-0.312	-0.084	2.347	1.579	1.534
H12	0.103	-0.112	-0.199	1.695	1.633	-0.071
H13	0.087	0.504	1.115	1.492	-0.865	-0.162
H14	0.874	-1.100	1.021	2.142	-0.894	1.476
H15	0.100	-0.247	-0.515	0.197	0.318	2.426
H16	-0.963	0.126	0.541	-1.871	-0.151	1.413
H17	-0.312	0.143	0.162	-0.312	-1.449	-0.888
H18	-0.142	-0.255	0.086	-2.979	-1.435	-1.003
H19	0.635	-1.607	1.395	-0.781	1.626	-2.411

C(=C/[C@@H]1C[C@H]1C1CC1)/[C@@H]1CO1

Energy above the relaxed shape: 9.400 eV

atom	Fx (eV/Å)	Fy (eV/Å)	Fz (eV/Å)	x (Å)	y (Å)	z (Å)
C1	2.092	-4.187	2.256	0.320	-2.182	1.223
C2	-4.527	-3.122	-0.383	-0.602	-1.355	0.875
C3	2.445	7.528	0.807	-0.384	-0.131	0.358
C4	7.641	1.456	-4.521	-1.658	1.041	0.751
C5	-4.983	-1.300	-1.295	-1.204	0.525	-0.616
C6	8.824	-19.872	3.581	-0.912	1.427	-1.753
C7	13.513	0.860	-0.663	-0.153	2.693	-1.177
C8	-21.105	24.498	-9.985	-1.231	2.547	-1.786
C9	2.487	-2.012	1.575	1.765	-1.888	1.251
C10	-3.626	-2.344	2.455	2.791	-2.963	1.119
O11	-0.727	-0.012	-4.252	2.577	-2.464	2.567
H12	1.107	1.951	-0.745	-0.024	-3.230	1.604
H13	1.783	0.931	0.269	-1.678	-1.786	0.805
H14	-2.190	-1.404	-0.633	0.642	0.424	0.585
H15	-5.247	-2.581	2.881	-2.415	0.598	1.116
H16	-0.398	-0.364	0.629	-1.259	2.022	0.976
H17	1.033	0.372	0.631	-2.030	-0.161	-1.008
H18	-0.057	-0.477	-0.417	-0.340	0.975	-2.537
H19	-2.701	-0.303	3.506	0.857	2.909	-2.064
H20	0.653	0.074	1.969	-0.072	2.993	-0.199
H21	0.427	-1.424	2.266	-1.358	3.107	-2.888
H22	2.337	-2.083	-0.214	-2.293	3.119	-1.409
H23	-0.685	0.626	0.008	2.237	-0.950	1.034
H24	1.593	1.184	-0.400	3.737	-2.957	0.684
H25	0.314	2.007	0.672	2.397	-4.050	0.939

O=CCC(=S)OCCl

Energy above the relaxed shape: 0.698 eV

atom	Fx (eV/Å)	Fy (eV/Å)	Fz (eV/Å)	x (Å)	y (Å)	z (Å)
O1	-1.680	4.793	0.821	1.145	1.097	1.791
C2	2.096	-6.028	-0.849	1.505	0.034	1.571
C3	0.516	0.912	-0.798	1.189	-0.874	0.359
C4	0.791	1.236	-1.593	0.273	-0.141	-0.578
S5	-0.339	-1.275	1.611	0.761	0.713	-1.956
O6	-1.190	-0.097	-0.238	-0.944	-0.085	-0.064
C7	-1.959	-4.806	3.287	-1.970	0.653	-0.799
Cl8	0.130	0.353	0.339	-2.654	-0.364	-2.088
H9	-0.063	0.566	0.197	2.173	-0.573	2.238
H10	-0.873	-0.005	0.550	2.165	-1.065	-0.161
H11	0.014	0.075	-0.146	0.762	-1.799	0.754
H12	0.692	-0.012	-0.972	-2.747	0.840	-0.019
H13	1.862	4.287	-2.208	-1.501	1.420	-1.178